## Enthalpies of homolysis (calculated, gas phase, 298.15 K, ±0.4 kcal/mol)

### CC=C=CC(F)(F)F

bond	radicals formed	enthalpy of homolysis (kcal/mol)
C-F	CC=C=C[C](F)F + [F] (fluorine atom)	119.7
C-H	CC=C=[C]C(F)(F)F + [H] (hydrogen atom)	94.8
C-H	[CH2]C=C=CC(F)(F)F + [H] (hydrogen atom)	89.6
C-H	C[C]=C=CC(F)(F)F + [H] (hydrogen atom)	88.2
C-C	[CH]=C=CC + F[C](F)F	87.2
C-C	[CH3] (methyl radical) + [CH]=C=CC(F)(F)F	82.1

### CC=C=CC(F)F

bond	radicals formed	enthalpy of homolysis (kcal/mol)
C-F	CC=C=C[CH]F + [F] (fluorine atom)	109.0
C-H	CC=C=C[C](F)F + [H] (hydrogen atom)	95.0
C-H	CC=C=[C]C(F)F + [H] (hydrogen atom)	93.7
C-H	[CH2]C=C=CC(F)F + [H] (hydrogen atom)	89.5
C-H	C[C]=C=CC(F)F + [H] (hydrogen atom)	87.9
C-C	[CH]=C=CC + F[CH]F	83.4
C-C	[CH3] (methyl radical) + [CH]=C=CC(F)F	81.4

### CC=C=CC1CC1

bond	radicals formed	enthalpy of homolysis (kcal/mol)
C-H	CC=C=CC1[CH]C1 + [H] (hydrogen atom)	108.9
C-H	CC=C=C[C]1CC1 + [H] (hydrogen atom)	97.8
C-H	[CH2]C=C=CC1CC1 + [H] (hydrogen atom)	88.8
C-C	[CH]=C=CC + [CH]1CC1	88.4
C-H	CC=C=[C]C1CC1 + [H] (hydrogen atom)	87.1
C-H	C[C]=C=CC1CC1 + [H] (hydrogen atom)	85.2
C-C	[CH3] (methyl radical) + [CH]=C=CC1CC1	77.4